Bonds broken and formed, computed (gas phase, 298.15 K, bond dissociation enthalpies in kJ/mol, machine-learned potential, ±3 kJ/mol)

C=CC(OC(=O)CC=O)c1ccc(N)cc1 + OO -> O=CO + C=CC(OC(=O)CO)c1ccc(N)cc1; broken C-C in C=CC(OC(=O)CC=O)c1ccc(N)cc1 327.4, O-O in OO 209.5; formed C-O in O=CO 456.8, C-O in C=CC(OC(=O)CO)c1ccc(N)cc1 381.9; ΔH 536.9 - 838.7 = -301.8 kJ/mol